Computed proton affinities (gas phase, 298.15 K, machine-learned potential, ±0.6 kcal/mol)

**CC(=O)Nc1cnns1**

ion formed: atom, proton affinity (kcal/mol)
- CC(=O)Nc1cn[nH+]s1: N, 218.2
- CC(=O)Nc1c[nH+]ns1: N, 217.8
- CC(=[OH+])Nc1cnns1: O, 196.0

**CC(=O)CC(C)c1ccccc1**

- CC(=[OH+])CC(C)c1ccccc1: O, 207.7

**CCNS(=O)(=O)CF**

- CCNS(=O)(=[OH+])CF: O, 188.0

**C#Cc1oc(C(N)=O)cc1NC(C)=O**

- C#Cc1oc(C(N)=[OH+])cc1NC(C)=O: O, 215.2
- C#Cc1oc(C(N)=O)cc1NC(C)=[OH+]: O, 208.9

**FC(F)(F)OC1CCCc2ncoc2C1**

- FC(F)(F)OC1CCCc2[nH+]coc2C1: N, 216.7
- FC(F)(F)[OH+]C1CCCc2ncoc2C1: O, 173.0

**C=CC1(C(N)=O)c2cc(C(C)=O)ccc2NC1OCC**

- C=CC1(C(N)=O)c2cc(C(C)=O)ccc2[NH2+]C1OCC: N, 222.4
- C=CC1(C(N)=[OH+])c2cc(C(C)=O)ccc2NC1OCC: O, 221.2
- C=CC1(C(N)=O)c2cc(C(C)=[OH+])ccc2NC1OCC: O, 221.1

**COC(=O)c1cc(C)cc(SC)c1**

- COC(=[OH+])c1cc(C)cc(SC)c1: O, 205.2
- COC(=O)c1cc(C)cc([SH+]C)c1: S, 201.6